Geometry and vibrations of C#C[C@H]1C[C@H](C(C)(C)C)[C@H]1SC, C11H18S (calculated, isolated molecules, Å, at the energy minimum)

Harmonic vibrations (cm^-1): 38, 60, 68, 114, 124, 155, 184, 200, 229, 242, 261, 280, 285, 308, 327, 362, 383, 465, 468, 505, 549, 640, 644, 654, 735, 749, 814, 821, 915, 941, 950, 952, 960, 975, 978, 995, 1010, 1034, 1061, 1067, 1111, 1134, 1186, 1207, 1250, 1254, 1261, 1267, 1303, 1310, 1351, 1359, 1392, 1401, 1404, 1431, 1476, 1484, 1491, 1491, 1492, 1494, 1512, 1514, 1525, 2171, 3022, 3024, 3029, 3035, 3038, 3059, 3072, 3086, 3097, 3100, 3101, 3104, 3106, 3109, 3125, 3140, 3143, 3464
Zero-point energy: 163.9 kcal/mol
Entropy at 298.15 K (vibrations below 60 cm^-1 counted as 60): 497.3 J/(mol K)
Rotational constants (GHz): 1.162, 0.591, 0.474

30
C#C[C@H]1C[C@H](C(C)(C)C)[C@H]1SC
H -1.918 -0.088 -2.915
H 1.605 -2.060 -0.160
H -1.011 1.156 -2.065
C 1.932 0.096 0.429
C -0.091 -0.569 0.001
H -1.616 -2.758 -0.361
H 2.075 2.572 2.071
H 2.752 0.644 -0.031
C 2.619 -0.678 2.878
S -0.141 1.699 1.727
C -1.466 -2.176 -1.272
H -2.732 -0.724 0.669
H -2.426 0.885 0.014
C 2.310 -0.324 1.767
H 0.549 1.447 -0.544
H -0.594 -2.576 -1.791
H -0.344 -1.061 0.945
H -2.336 -2.323 -1.914
C -2.536 -0.167 -0.249
C -1.283 -0.694 -0.947
C -1.074 0.082 -2.245
H 2.888 -0.985 3.858
H 0.802 3.665 2.639
H -3.406 -0.269 -0.900
C 1.315 -1.047 -0.425
H 1.503 -0.875 -1.484
H 1.154 3.563 0.906
C 1.102 2.998 1.835
H -0.170 -0.233 -2.768
C 0.537 0.802 0.336